Bonds broken and formed (calculated, gas phase, 298.15 K, bond dissociation enthalpies in kJ/mol, from a machine-learned potential, ±2 kJ/mol)

Oc1cc(O)on1 + hydrogen chloride (Cl) -> Oc1cc(Cl)on1 + water (O): ΔH 17.7 kJ/mol
  broken: C-O in Oc1cc(O)on1 499.2, Cl-H in hydrogen chloride (Cl) 431.1
  formed: C-Cl in Oc1cc(Cl)on1 416.2, O-H in water (O) 496.4

Sc1cc(Cc2ccccc2)on1 + chloromethane (CCl) -> ethylbenzene (CCc1ccccc1) + Sc1cc(Cl)on1: ΔH 28.1 kJ/mol
  broken: C-C in Sc1cc(Cc2ccccc2)on1 417.6, C-Cl in chloromethane (CCl) 349.7
  formed: C-C in ethylbenzene (CCc1ccccc1) 324.2, C-Cl in Sc1cc(Cl)on1 415.0

c1c(C2CO2)noc1C1CO1 + hydrogen sulfide (S) -> mercaptooxirane (SC1CO1) + c1cc(C2CO2)on1: ΔH 38.5 kJ/mol
  broken: C-C in c1c(C2CO2)noc1C1CO1 477.8, S-H in hydrogen sulfide (S) 380.5
  formed: C-S in mercaptooxirane (SC1CO1) 330.7, C-H in c1cc(C2CO2)on1 489.1

c1cc(-c2ccno2)ccn1 + bromine (BrBr) -> Brc1ccno1 + Brc1ccncc1: ΔH 23.7 kJ/mol
  broken: C-C in c1cc(-c2ccno2)ccn1 523.0, Br-Br in bromine (BrBr) 192.5
  formed: C-Br in Brc1ccno1 352.7, C-Br in Brc1ccncc1 339.1

c1cc(-c2ccon2)ccn1 + hydrogen ([H][H]) -> pyridine (c1ccncc1) + c1cnoc1: ΔH -11.2 kJ/mol
  broken: C-C in c1cc(-c2ccon2)ccn1 511.9, H-H in hydrogen ([H][H]) 435.4
  formed: C-H in pyridine (c1ccncc1) 468.2, C-H in c1cnoc1 490.3